## Tautomers, calculated (isolated molecules, 298.15 K, machine-learned potential, ±2 kJ/mol)

tautomer A,tautomer B,ΔH (A to B) (kJ/mol),ΔG (A to B) (kJ/mol)
CC(=O)NCC#CCBr,C=C(O)NCC#CCBr,102,107
CC(=O)NCC#CCBr,CC(O)=NCC#CCBr,49,54
CC(=O)Oc1ccc2ccc(Cl)cc2n1,C=C(O)Oc1ccc2ccc(Cl)cc2n1,83,87
CC(=O)Nc1ccc(CO)s1,CC(=O)N=C1CC=C(CO)S1,53,56
CC(=O)Nc1ccc(CO)s1,C=C(O)N=C1CC=C(CO)S1,128,132
CC(=O)Nc1ccc(CO)s1,C=C(O)Nc1ccc(CO)s1,104,105
CC(=O)Nc1ccc(CO)s1,CC(O)=Nc1ccc(CO)s1,40,43
N#CCC(=O)c1cccc([N+](=O)[O-])c1,N#CC=C(O)c1cccc([N+](=O)[O-])c1,10,11
CSc1coc(C(N)=O)n1,CSc1coc(C(=N)O)n1,53,55
CC(=S)OCc1ccc([N+](=O)[O-])cc1,C=C(S)OCc1ccc([N+](=O)[O-])cc1,61,62